A relaxed molecule, calculated positions (Å). Atoms in no particular order

{"atoms": ["H", "C", "C", "N", "C", "C", "C", "H", "C", "H", "C", "H", "H", "C", "H", "H", "C", "H", "H", "H", "H", "C", "H", "C", "O", "C", "H", "C"],
 "positions": [[-1.896, 1.04, 4.7], [-0.996, -1.33, 5.512], [-0.062, 0.602, 1.871], [-1.257, -1.862, 6.507], [-0.422, -0.31, -5.056], [0.371, -0.041, -1.554], [0.264, 1.269, 0.558], [-1.346, 2.17, 2.568], [-0.336, 0.524, -0.608], [1.141, -1.127, 1.457], [-1.231, 0.573, 3.989], [1.127, 1.206, -3.698], [-0.707, 0.747, -5.071], [1.087, -0.573, -2.51], [-0.952, -0.802, -4.238], [-1.417, 0.438, -0.635], [-0.919, 1.201, 2.79], [2.558, 0.17, -3.872], [-0.703, -0.772, -5.998], [1.419, -1.602, -2.429], [1.344, 1.327, 0.426], [0.184, -1.286, 3.363], [-0.12, 2.291, 0.573], [0.483, -0.649, 2.171], [0.978, -0.45, -4.93], [-0.677, -0.674, 4.277], [0.612, -2.251, 3.596], [1.474, 0.17, -3.763]]}

Bonds of each atom but hydrogen, with their lengths:
C2: N4 1.158, C26 1.434
C3: C7 1.508, C17 1.392, C24 1.397
N4: C2 1.158
C5: H13 1.095, H15 1.092, H19 1.086, O25 1.413
C6: C9 1.309, C14 1.308
C7: C3 1.508, C9 1.508, H21 1.090, H23 1.092
C9: C6 1.309, C7 1.508, H16 1.085
C11: H1 1.080, C17 1.389, C26 1.395
C14: C6 1.308, H20 1.084, C28 1.507
C17: C3 1.392, H8 1.082, C11 1.389
C22: C24 1.384, C26 1.397, H27 1.081
C24: C3 1.397, H10 1.082, C22 1.384
O25: C5 1.413, C28 1.411
C26: C2 1.434, C11 1.395, C22 1.397
C28: H12 1.094, C14 1.507, H18 1.089, O25 1.411

Double bonds: C6=C9, C6=C14
Triple bond: C2#N4
Aromatic bonds: C3:C17, C3:C24, C11:C17, C11:C26, C22:C24, C22:C26

SMILES: COCC=C=CCc1ccc(C#N)cc1

Atoms in the order of the SMILES: C5, O25, C28, C14, C6, C9, C7, C3, C24, C22, C26, C2, N4, C11, C17